Computed isomers (gas phase, 298.15 K):

**C13H11F3 (±0.011 eV)**

isomer                         enthalpy above the lowest of these (eV)
FC(F)(F)/C=C/C=C/C=C/c1ccccc1  0.000
FC(F)(F)/C=C/C=C\C=C\c1ccccc1  0.066
FC(F)(F)/C=C/C=C/C=C\c1ccccc1  0.105
FC(F)(F)/C=C/C=C\C=C/c1ccccc1  0.178

**C6H8N2OS (±0.009 eV)**

isomer                       enthalpy above the lowest of these (eV)
C#CC[C@@](N)(C#N)[S@](C)=O   0.000
C#CC[C@@](N)(C#N)[S@@](C)=O  0.080

**C7H6N2O2S (±0.02 eV)**

isomer                   enthalpy above the lowest of these (eV)
NC(=O)CC#Cc1cnc(O)s1     0.000
C#Cc1[nH]nc(C(=O)OC)c1S  1.062
C#Cc1ncccc1S(N)(=O)=O    1.113

**C8H11N2OP (±0.02 eV)**

isomer                   enthalpy above the lowest of these (eV)
CP(C)NC(=O)c1ccccn1      0.000
CP(C)c1ncccc1C(N)=O      0.447
CC(=O)C[P@@](C)c1cccnn1  2.112
CP(C)c1cc(/C=N/O)ccn1    2.568

**C12H19N5O4S (±0.014 eV)**

isomer                                                         enthalpy above the lowest of these (eV)
CO[C@@H](C#N)C(=O)N(C#N)[C@@H]1[C@@H]([C@@H](CO)NO)CCS[C@H]1N  0.000
CO[C@@H](C#N)C(=O)N(C#N)[C@@H]1[C@@H]([C@H](CO)NO)CCS[C@H]1N   0.173
CO[C@@H](C#N)C(=O)N(C#N)[C@H]1[C@@H]([C@@H](CO)NO)CCS[C@@H]1N  0.197
CO[C@@H](C#N)C(=O)N(C#N)[C@@H]1[C@H]([C@@H](CO)NO)CCS[C@@H]1N  0.507

**C3H7BrN2OS (±0.016 eV)**

isomer               enthalpy above the lowest of these (eV)
O=C(NCS)NCBr         0.000
N[C@@H](Br)C(=O)NCS  0.162
N[C@@H](S)C(=O)NCBr  0.257

**C14H19NO (±0.011 eV)**

isomer                          enthalpy above the lowest of these (eV)
CC(C)(C)C/C=C/c1cccc(C(N)=O)c1  0.000
CC(C)(C)C/C=C\c1cccc(C(N)=O)c1  0.097

**C16H23NO (±0.012 eV)**

isomer                               enthalpy above the lowest of these (eV)
c1ccc(CC[C@@]23CCCC[C@@H]2CNCO3)cc1  0.000
c1ccc(CC[C@@]23CCCC[C@H]2CNCO3)cc1   0.147